Calculated reaction enthalpies from bond strengths (isolated molecules, 298.15 K, bond dissociation enthalpies in kJ/mol, from a machine-learned potential, ±1.8 kJ/mol)

C=CS(C)=O + water (O) -> C=C(O)S(C)=O + hydrogen ([H][H]); broken C-H in C=CS(C)=O 455, O-H in water (O) 496; formed C-O in C=C(O)S(C)=O 465, H-H in hydrogen ([H][H]) 435; ΔH 951 - 900 = 51 kJ/mol